# Bonds broken and formed (computed, isolated molecules, 298.15 K, bond dissociation enthalpies in kcal/mol, from a machine-learned potential, ±0.6 kcal/mol)

O=CC=CC=Cc1ccc(Cl)cc1 + BrBr -> Clc1ccc(Br)cc1 + O=CC=CC=CBr
Broken: C-C in O=CC=CC=Cc1ccc(Cl)cc1 119.2, Br-Br in BrBr 46.0
Formed: C-Br in Clc1ccc(Br)cc1 82.1, C-Br in O=CC=CC=CBr 81.0
ΔH = 165.2 - 163.1 = 2.1 kcal/mol